Geometry and vibrations, computed (isolated molecules, Å, at the energy minimum)

C[S@@](=O)COC(=O)OC[C@H]1CO1, C6H10O5S

22
C6H10O5S
C -1.3931 -1.5206 -2.8688
S 0.2237 -2.0052 -2.2630
O 0.8855 -2.7769 -3.3402
C 0.9672 -0.3455 -2.3932
O 0.3224 0.5824 -1.5380
C 0.7867 0.6067 -0.2770
O 1.7059 -0.0413 0.1437
O 0.0486 1.4749 0.4015
C 0.4119 1.6104 1.7881
C -0.1424 0.4886 2.6037
C -0.5892 0.7436 3.9714
O -1.5327 0.5860 2.9121
H -2.0118 -2.4139 -2.8693
H -1.8148 -0.7702 -2.2021
H -1.2838 -1.1370 -3.8818
H 0.8305 -0.0019 -3.4152
H 2.0187 -0.4634 -2.1464
H 1.4959 1.6540 1.8722
H -0.0349 2.5507 2.0967
H 0.1920 -0.5071 2.3397
H -0.5200 1.7470 4.3729
H -0.5664 -0.0614 4.6931

Harmonic vibrations (cm^-1): 28, 37, 52, 73, 81, 103, 202, 208, 249, 264, 281, 305, 350, 367, 430, 479, 619, 681, 698, 770, 799, 806, 869, 891, 936, 947, 952, 1006, 1022, 1034, 1106, 1114, 1158, 1166, 1170, 1192, 1260, 1284, 1298, 1324, 1332, 1353, 1388, 1456, 1460, 1470, 1476, 1482, 1536, 1811, 3043, 3087, 3089, 3115, 3150, 3153, 3160, 3167, 3171, 3213
Zero-point energy: 4.570 eV
Entropy at 298.15 K (vibrations below 60 cm^-1 counted as 60): 483.7 J/(mol K)
Rotational constants (GHz): 1.760, 0.352, 0.334

C[S@@](=O)COC(=O)OCCN, C5H11NO4S

22
C5H11NO4S
C 0.5821 2.1011 -2.7977
S 1.3894 1.4041 -1.3552
O 0.4407 1.5080 -0.2186
C 1.2537 -0.3360 -1.9324
O 1.3783 -1.1187 -0.7744
C 0.1946 -1.3566 -0.1490
O -0.8774 -1.3533 -0.6870
O 0.4639 -1.6245 1.1123
C -0.6936 -1.7700 1.9660
C -1.3258 -0.4254 2.2454
N -0.3432 0.4759 2.8384
H 1.1457 1.8290 -3.6900
H -0.4351 1.7168 -2.8403
H 0.5758 3.1811 -2.6807
H 2.0879 -0.5580 -2.5928
H 0.2902 -0.4909 -2.4142
H -0.2878 -2.1984 2.8767
H -1.3989 -2.4525 1.4962
H -2.1290 -0.5963 2.9640
H -1.7760 -0.0418 1.3263
H -0.8123 1.2960 3.1975
H 0.2766 0.8105 2.1094

Harmonic vibrations (cm^-1): 36, 55, 60, 92, 114, 168, 200, 224, 244, 256, 291, 321, 359, 368, 426, 501, 569, 665, 696, 704, 792, 853, 892, 918, 922, 948, 952, 1008, 1025, 1104, 1116, 1143, 1171, 1215, 1267, 1288, 1313, 1331, 1341, 1364, 1412, 1442, 1452, 1463, 1478, 1490, 1506, 1676, 1816, 3030, 3040, 3075, 3078, 3090, 3144, 3158, 3161, 3163, 3499, 3582
Zero-point energy: 4.778 eV
Entropy at 298.15 K (vibrations below 60 cm^-1 counted as 60): 469.1 J/(mol K)
Rotational constants (GHz): 1.645, 0.631, 0.530